Reaction energies, calculated (isolated molecules, 298.15 K, from a machine-learned potential, ±0.7 kcal/mol)

| reaction | heat of reaction (kcal/mol) | ΔG (kcal/mol) |
| --- | --- | --- |
| C#CN1CCN(CC)CC1 + hydrogen ([H][H]) → C=CN1CCN(CC)CC1 | -47.5 | -38.3 |
| C#CN1CCN(CC)CC1 + chlorine (ClCl) → C#CN1CCN(CCCl)CC1 + hydrogen chloride (Cl) | -28.5 | -28.2 |
| C#CN1CCN(CC)CC1 + chlorine (ClCl) → C#CN1CCN(CC)CC1Cl + hydrogen chloride (Cl) | -29.6 | -29.1 |
| C#CN1CCN(CC)CC1 + methane (C) → C#CN1CCN(C)CC1 + ethane (CC) | 2.8 | 2.0 |
| C#CN1CCN(CN)CC1 + chlorine (ClCl) → C#CN1CCN(CN)CC1Cl + hydrogen chloride (Cl) | -32.3 | -31.8 |
| C#CN1CCN(CN)CC1 + chlorine (ClCl) → C#CN1CCN(C(N)Cl)CC1 + hydrogen chloride (Cl) | -36.9 | -36.5 |
| C#CN1CCN(CN)CC1 + hydrogen ([H][H]) → C=CN1CCN(CN)CC1 | -47.1 | -37.8 |